Proton affinities, calculated (isolated molecules, 298.15 K, machine-learned potential, ±2 kJ/mol):

C=C(C)C(O)C(O)COC(C)=O

ion formed	atom	proton affinity (kJ/mol)
C=C(C)C(O)C(O)COC(C)=[OH+]	O	889.8
C=C(C)C(O)C(O)C[OH+]C(C)=O	O	825.7

Cc1nc2ccc(Br)cc2[nH]1

ion formed	atom	proton affinity (kJ/mol)
Cc1[nH]c2cc(Br)ccc2[nH+]1	N	954.1